Calculated vibrations (gas phase, harmonic):

**CC[C@@H](O)SC, C4H10OS**

Harmonic vibrations (cm^-1): 88, 97, 139, 163, 220, 270, 307, 345, 440, 474, 738, 762, 792, 911, 981, 982, 991, 1075, 1118, 1148, 1225, 1267, 1335, 1354, 1383, 1415, 1423, 1475, 1490, 1494, 1505, 1516, 3032, 3045, 3051, 3067, 3087, 3118, 3135, 3142, 3156, 3800
Zero-point energy: 362.2 kJ/mol
Entropy at 298.15 K (vibrations below 60 cm^-1 counted as 60): 373.6 J/(mol K)
Rotational constants (GHz): 5.907, 1.593, 1.379

**CC[C@@H](O)c1ccc(N)cc1, C9H13NO**

Harmonic vibrations (cm^-1): 41, 66, 122, 182, 190, 242, 267, 278, 315, 352, 394, 415, 439, 478, 543, 585, 624, 650, 730, 749, 826, 831, 842, 857, 914, 954, 977, 1032, 1050, 1056, 1086, 1117, 1119, 1144, 1195, 1232, 1263, 1295, 1306, 1321, 1349, 1356, 1392, 1416, 1424, 1475, 1496, 1507, 1515, 1559, 1634, 1657, 1675, 2987, 3036, 3045, 3086, 3111, 3122, 3165, 3169, 3182, 3190, 3569, 3672, 3834
Zero-point energy: 542.5 kJ/mol
Entropy at 298.15 K (vibrations below 60 cm^-1 counted as 60): 430.0 J/(mol K)
Rotational constants (GHz): 2.203, 0.631, 0.590

**CCC[C@@H](O)B(O)O, C4H11BO3**

Harmonic vibrations (cm^-1): 50, 83, 102, 124, 236, 247, 263, 288, 328, 384, 469, 519, 562, 656, 674, 746, 808, 868, 911, 977, 1026, 1061, 1070, 1099, 1114, 1146, 1191, 1259, 1290, 1330, 1335, 1368, 1402, 1418, 1451, 1461, 1480, 1499, 1508, 1514, 2981, 3014, 3026, 3036, 3049, 3079, 3110, 3116, 3807, 3854, 3858
Zero-point energy: 426.2 kJ/mol
Entropy at 298.15 K (vibrations below 60 cm^-1 counted as 60): 406.2 J/(mol K)
Rotational constants (GHz): 3.661, 1.010, 0.843

**CCC[C@@H](O)P(C)C, C6H15OP**

Harmonic vibrations (cm^-1): 57, 82, 102, 125, 186, 198, 213, 239, 249, 254, 290, 306, 350, 428, 500, 683, 727, 747, 753, 828, 859, 864, 908, 917, 964, 982, 1055, 1089, 1100, 1145, 1238, 1257, 1301, 1312, 1321, 1331, 1343, 1380, 1416, 1418, 1466, 1470, 1480, 1485, 1490, 1502, 1508, 1517, 2979, 3020, 3024, 3031, 3034, 3035, 3069, 3089, 3106, 3110, 3115, 3124, 3125, 3132, 3845
Zero-point energy: 534.0 kJ/mol
Entropy at 298.15 K (vibrations below 60 cm^-1 counted as 60): 438.3 J/(mol K)
Rotational constants (GHz): 3.285, 0.808, 0.754

**CCC[C@@H](O)c1ccc(C#N)cc1, C11H13NO**

Harmonic vibrations (cm^-1): 31, 49, 80, 96, 126, 140, 216, 237, 251, 277, 313, 338, 362, 408, 482, 510, 537, 563, 573, 654, 743, 747, 753, 843, 850, 863, 871, 921, 978, 988, 997, 1039, 1058, 1090, 1114, 1130, 1150, 1195, 1218, 1230, 1245, 1286, 1309, 1315, 1329, 1340, 1378, 1395, 1418, 1424, 1444, 1478, 1502, 1509, 1517, 1545, 1613, 1660, 2280, 2995, 3025, 3033, 3035, 3070, 3091, 3113, 3118, 3176, 3196, 3208, 3211, 3834
Zero-point energy: 568.9 kJ/mol
Entropy at 298.15 K (vibrations below 60 cm^-1 counted as 60): 472.3 J/(mol K)
Rotational constants (GHz): 2.191, 0.321, 0.311

**CN(C)[C@@H](O)CC1CC1, C7H15NO**

Harmonic vibrations (cm^-1): 58, 75, 115, 144, 233, 254, 270, 296, 325, 364, 383, 408, 493, 499, 590, 782, 817, 832, 872, 886, 934, 989, 1044, 1048, 1060, 1073, 1075, 1088, 1127, 1146, 1166, 1195, 1204, 1224, 1235, 1262, 1304, 1323, 1336, 1411, 1420, 1441, 1451, 1471, 1473, 1479, 1492, 1509, 1513, 1519, 1527, 2953, 2968, 3001, 3028, 3074, 3081, 3087, 3122, 3137, 3137, 3144, 3180, 3224, 3238, 3818
Zero-point energy: 570.8 kJ/mol
Entropy at 298.15 K (vibrations below 60 cm^-1 counted as 60): 415.1 J/(mol K)
Rotational constants (GHz): 2.840, 0.897, 0.825